Calculated positions (Å) and forces (eV/Å, ±0.009), a distorted molecule. Atoms in the order of the SMILES, hydrogens last

# CC(=S)c1ccc(C#N)cc1

Energy above the relaxed shape: 0.27 eV

atom  x (Å)  y (Å)  z (Å)  Fx (eV/Å)  Fy (eV/Å)  Fz (eV/Å)
C1    -0.38  2.55   -1.48  -0.78      -0.52      0.97
C2    -1.05  1.77   -0.32  0.65       0.70       -1.30
S3    -2.38  2.38   0.39   -0.29      0.12       0.25
C4    -0.46  0.47   0.03   -0.41      0.57       0.67
C5    0.73   0.06   -0.52  0.92       -0.05      -0.99
C6    1.32   -1.13  -0.16  1.40       -0.14      -1.31
C7    0.76   -1.97  0.76   -2.04      1.17       0.43
C8    1.35   -3.17  1.13   1.84       -4.54      1.25
N9    1.81   -4.23  1.44   -1.26      3.13       -0.88
C10   -0.48  -1.57  1.32   0.09       0.66       0.58
C11   -1.04  -0.33  1.01   0.32       -1.29      -0.04
H12   -0.97  3.45   -1.66  0.24       -0.23      -0.14
H13   -0.36  1.88   -2.35  0.01       0.25       -0.08
H14   0.64   2.81   -1.22  0.02       0.02       -0.01
H15   1.23   0.65   -1.30  -0.26      -0.12      0.35
H16   2.22   -1.49  -0.67  -0.28      0.43       0.28
H17   -0.95  -2.16  2.09   -0.01      -0.24      -0.05
H18   -1.95  -0.02  1.49   -0.16      0.08       0.03